Conformers (computed, isolated molecules, atoms numbered as in the SMILES, hydrogens last, ±0.004 eV):

**C[C@H](C/C=N/[C@H]1CCCC[C@@H]2C[C@@H]3CCN[C@]321)c1ncn[nH]1**

conformer	shape	energy above the lowest (eV)
1	C1-C2-C3-C4 -179°; C2-C3-C4-N5 -74°; C4-N5-C6-C7 100°; C1-C2-C18-N19 27°; hydrogen bond N22-H···N16 1.86 Å	0.000
2	C1-C2-C3-C4 -54°; C2-C3-C4-N5 -107°; C4-N5-C6-C7 107°; C1-C2-C18-N19 -114°; hydrogen bond N22-H···N16 1.87 Å	0.047
3	C1-C2-C3-C4 166°; C2-C3-C4-N5 98°; C4-N5-C6-C7 107°; C1-C2-C18-N19 -46°; hydrogen bond N22-H···N5 2.03 Å	0.127
4	C1-C2-C3-C4 161°; C2-C3-C4-N5 86°; C4-N5-C6-C7 92°; C1-C2-C18-N19 -42°; hydrogen bond N22-H···N5 1.99 Å	0.174
5	C1-C2-C3-C4 -48°; C2-C3-C4-N5 -50°; C4-N5-C6-C7 -33°; C1-C2-C18-N19 -98°; hydrogen bond N22-H···N5 1.95 Å	0.214

**C[C@H](C/C=N/[C@@H]1CCCC[C@H]2C[C@H]3CCN[C@@]231)c1ncn[nH]1**

conformer	shape	energy above the lowest (eV)
1	C1-C2-C3-C4 163°; C2-C3-C4-N5 2°; C4-N5-C6-C7 -122°; C1-C2-C18-N19 12°; hydrogen bond N22-H···N5 2.13 Å	0.000
2	C1-C2-C3-C4 -58°; C2-C3-C4-N5 -9°; C4-N5-C6-C7 -103°; C1-C2-C18-N19 -110°; hydrogen bond N22-H···N5 2.05 Å	0.011
3	C1-C2-C3-C4 163°; C2-C3-C4-N5 2°; C4-N5-C6-C7 -121°; C1-C2-C18-N19 13°; hydrogen bond N22-H···N5 2.12 Å	0.019
4	C1-C2-C3-C4 162°; C2-C3-C4-N5 7°; C4-N5-C6-C7 -110°; C1-C2-C18-N19 15°; hydrogen bond N22-H···N5 2.11 Å	0.039

**C[C@H](C/C=N/[C@@H]1CCCC[C@H]2C[C@@H]3CCN[C@]231)c1ncn[nH]1**

conformer	shape	energy above the lowest (eV)
1	C1-C2-C3-C4 -60°; C2-C3-C4-N5 -5°; C4-N5-C6-C7 -129°; C1-C2-C18-N19 -114°; hydrogen bond N22-H···N5 2.17 Å; hydrogen bond N22-H···N16 2.11 Å	0.000
2	C1-C2-C3-C4 165°; C2-C3-C4-N5 92°; C4-N5-C6-C7 -129°; C1-C2-C18-N19 -50°; hydrogen bond N22-H···N5 2.03 Å	0.085
3	C1-C2-C3-C4 72°; C2-C3-C4-N5 6°; C4-N5-C6-C7 -120°; C1-C2-C18-N19 178°; hydrogen bond N16-H···N5 2.30 Å	0.243
4	C1-C2-C3-C4 170°; C2-C3-C4-N5 -6°; C4-N5-C6-C7 -78°; C1-C2-C18-N19 31°; hydrogen bond N22-H···N16 2.13 Å	0.248

**C[C@](C/C=N/O)(CC(F)(F)F)c1ccc(CN)cc1S(N)(=O)=O**

conformer	shape	energy above the lowest (eV)
1	C1-C2-C3-C4 -64°; C2-C3-C4-N5 106°; C4-N5-O6-H30 -179°; C1-C2-C7-C8 -61°; C2-C7-C8-F9 -44°	0.000
2	C1-C2-C3-C4 59°; C2-C3-C4-N5 -118°; C4-N5-O6-H30 -179°; C1-C2-C7-C8 -171°; C2-C7-C8-F9 -172°	0.006
3	C1-C2-C3-C4 67°; C2-C3-C4-N5 -111°; C4-N5-O6-H30 179°; C1-C2-C7-C8 -83°; C2-C7-C8-F9 170°	0.029
4	C1-C2-C3-C4 -179°; C2-C3-C4-N5 106°; C4-N5-O6-H30 -178°; C1-C2-C7-C8 -56°; C2-C7-C8-F9 80°	0.052
5	C1-C2-C3-C4 44°; C2-C3-C4-N5 -119°; C4-N5-O6-H30 -180°; C1-C2-C7-C8 174°; C2-C7-C8-F9 166°	0.076

**C[C@](C/C=N\O)(CC(F)(F)F)c1ccc(CN)cc1S(N)(=O)=O**

conformer	shape	energy above the lowest (eV)
1	C1-C2-C3-C4 71°; C2-C3-C4-N5 -106°; C4-N5-O6-H30 -177°; C1-C2-C7-C8 -60°; C2-C7-C8-F9 -46°	0.000
2	C1-C2-C3-C4 66°; C2-C3-C4-N5 104°; C4-N5-O6-H30 -176°; C1-C2-C7-C8 -82°; C2-C7-C8-F9 168°	0.029
3	C1-C2-C3-C4 59°; C2-C3-C4-N5 -117°; C4-N5-O6-H30 180°; C1-C2-C7-C8 -172°; C2-C7-C8-F9 -172°	0.052
4	C1-C2-C3-C4 -47°; C2-C3-C4-N5 -97°; C4-N5-O6-H30 -177°; C1-C2-C7-C8 -77°; C2-C7-C8-F9 53°	0.071
5	C1-C2-C3-C4 174°; C2-C3-C4-N5 -138°; C4-N5-O6-H30 -180°; C1-C2-C7-C8 77°; C2-C7-C8-F9 -168°	0.075

**C[C@](C/C=N/O)(CC(N)=O)[C@H]1CCCCN1**

conformer	shape	energy above the lowest (eV)
1	C1-C2-C3-C4 66°; C2-C3-C4-N5 -108°; C4-N5-O6-H23 179°; C1-C2-C7-C8 175°; C2-C7-C8-N9 -106°; C2 on C11 equatorial; hydrogen bond N16-H···O10 2.08 Å	0.000
2	C1-C2-C3-C4 179°; C2-C3-C4-N5 -112°; C4-N5-O6-H23 179°; C1-C2-C7-C8 72°; C2-C7-C8-N9 -96°; C2 on C11 equatorial	0.060
3	C1-C2-C3-C4 56°; C2-C3-C4-N5 118°; C4-N5-O6-H23 -177°; C1-C2-C7-C8 47°; C2-C7-C8-N9 -113°; C2 on C11 equatorial	0.108
4	C1-C2-C3-C4 40°; C2-C3-C4-N5 126°; C4-N5-O6-H23 -179°; C1-C2-C7-C8 45°; C2-C7-C8-N9 -113°; C2 on C11 equatorial	0.120